# Geometry (computed, isolated molecules, Å, at the energy minimum)

## O=C(Nc1nncs1)N[C@H]1CCC[C@H]2C[C@@H]21, C10H14N4OS

Rotational constants (GHz): 1.164, 0.245, 0.207

30
C10H14N4OS
H -2.8535 1.0514 -1.0900
H 0.5643 1.1379 -2.4629
H 2.4215 1.4867 -0.0288
C 0.9664 -2.6387 1.7640
O -1.7782 -2.1846 1.8937
H -1.8149 0.9953 -2.4893
C -1.8216 1.1915 -1.4169
H 2.2750 0.1356 -1.2394
C 0.0532 3.0232 -1.5473
H 0.1090 3.5150 -2.5182
N 2.7780 -3.7266 2.4279
N -1.5813 -0.4638 0.4150
C -0.8962 0.1288 -0.7276
N 0.2725 -1.6898 1.0479
H -2.1206 3.2992 -1.7363
C 1.8524 -4.3574 3.0807
C 0.7639 1.6954 -1.5527
C -1.0861 -1.4943 1.1659
C 1.7952 0.9655 -0.7387
H -0.6446 -0.6454 -1.4612
H 0.8416 -1.0269 0.5428
S 0.2443 -3.7854 2.8286
N 2.2618 -2.7188 1.6533
C -1.4281 2.6722 -1.1748
C 0.3334 0.9111 -0.3506
H 2.0701 -5.1830 3.7390
H 0.4654 3.7079 -0.8060
H 0.1355 1.5546 0.5003
H -2.5873 -0.4620 0.4035
H -1.5914 2.9052 -0.1221

## CC(=O)CCC(=S)OC[C@H]1CO1, C8H12O3S

Rotational constants (GHz): 0.801, 0.717, 0.417

24
C8H12O3S
H -2.8860 1.2515 2.5093
H -0.5180 -1.9672 0.2010
O 2.3982 -1.2958 -0.2676
O -1.7983 -0.4232 1.7823
H 2.3554 0.7295 -1.6664
H -2.0845 0.2082 3.7927
H 0.8169 -3.0764 0.5986
C 0.3462 -2.5044 -0.1949
C 0.4798 1.5633 -1.1810
C 0.8787 -0.7761 -2.0241
C 1.3136 -1.5067 -0.7632
H 1.3415 -1.3080 -2.8592
H -1.6113 1.8562 0.4646
C -0.8372 0.6066 2.0241
H 0.0710 0.2602 2.5036
H -0.0164 -3.1707 -0.9783
H -0.1473 2.4884 1.2416
C -2.0904 0.5659 2.7723
H 1.3273 1.0879 -3.0547
S 0.0329 3.0867 -1.5467
O 0.1521 0.9165 -0.0632
H -0.2008 -0.8547 -2.1538
C -0.6562 1.5823 0.9119
C 1.3330 0.6800 -2.0489